Calculated bond dissociation enthalpy by substituent (gas phase, 298.15 K, machine-learned potential, ±0.5 kcal/mol):

substituent: molecule | product | bond dissociation enthalpy (kcal/mol)
2-furyl: Cc1ccc(-c2ccco2)cc1 | Cc1[c]cc(-c2ccco2)cc1 + [H] | 112.6
methoxy: COc1ccc(C)cc1 | COc1c[c]c(C)cc1 + [H] | 112.2
H: Cc1ccccc1 | Cc1[c]cccc1 + [H] | 112.4
2-thienyl: Cc1ccc(-c2cccs2)cc1 | Cc1[c]cc(-c2cccs2)cc1 + [H] | 112.6
bromo: Cc1ccc(Br)cc1 | Cc1[c]cc(Br)cc1 + [H] | 112.6
hydroxymethyl: Cc1ccc(CO)cc1 | Cc1[c]cc(CO)cc1 + [H] | 112.4
dimethylamino: Cc1ccc(N(C)C)cc1 | Cc1[c]cc(N(C)C)cc1 + [H] | 111.9
fluoro: Cc1ccc(F)cc1 | Cc1[c]cc(F)cc1 + [H] | 112.7
acetoxy: CC(=O)Oc1ccc(C)cc1 | CC(=O)Oc1c[c]c(C)cc1 + [H] | 112.7
ethynyl: C#Cc1ccc(C)cc1 | C#Cc1c[c]c(C)cc1 + [H] | 112.7
methylsulfonyl: Cc1ccc(S(C)(=O)=O)cc1 | Cc1[c]cc(S(C)(=O)=O)cc1 + [H] | 113.0
aminomethyl: Cc1ccc(CN)cc1 | Cc1[c]cc(CN)cc1 + [H] | 112.2
cyano: Cc1ccc(C#N)cc1 | Cc1[c]cc(C#N)cc1 + [H] | 113.2
cyclopropyl: Cc1ccc(C2CC2)cc1 | Cc1[c]cc(C2CC2)cc1 + [H] | 112.2
formyl: Cc1ccc(C=O)cc1 | Cc1[c]cc(C=O)cc1 + [H] | 112.7
ethyl: CCc1ccc(C)cc1 | CCc1c[c]c(C)cc1 + [H] | 112.3
methyl: Cc1ccc(C)cc1 | Cc1[c]cc(C)cc1 + [H] | 112.3
carboxy: Cc1ccc(C(=O)O)cc1 | Cc1[c]cc(C(=O)O)cc1 + [H] | 112.9
vinyl: C=Cc1ccc(C)cc1 | C=Cc1c[c]c(C)cc1 + [H] | 112.5
isopropyl: Cc1ccc(C(C)C)cc1 | Cc1[c]cc(C(C)C)cc1 + [H] | 112.2
methylthio: CSc1ccc(C)cc1 | CSc1c[c]c(C)cc1 + [H] | 112.3
acetyl: CC(=O)c1ccc(C)cc1 | CC(=O)c1c[c]c(C)cc1 + [H] | 112.6
trifluoromethyl: Cc1ccc(C(F)(F)F)cc1 | Cc1[c]cc(C(F)(F)F)cc1 + [H] | 113.1
nitro: Cc1ccc([N+](=O)[O-])cc1 | Cc1[c]cc([N+](=O)[O-])cc1 + [H] | 113.3
methoxymethyl: COCc1ccc(C)cc1 | COCc1c[c]c(C)cc1 + [H] | 112.4
amino: Cc1ccc(N)cc1 | Cc1[c]cc(N)cc1 + [H] | 112.3
mercapto: Cc1ccc(S)cc1 | Cc1[c]cc(S)cc1 + [H] | 112.4
acetamido: CC(=O)Nc1ccc(C)cc1 | CC(=O)Nc1c[c]c(C)cc1 + [H] | 112.4
isopropenyl: C=C(C)c1ccc(C)cc1 | C=C(C)c1c[c]c(C)cc1 + [H] | 112.4
phenyl: Cc1ccc(-c2ccccc2)cc1 | Cc1[c]cc(-c2ccccc2)cc1 + [H] | 112.4
chloro: Cc1ccc(Cl)cc1 | Cc1[c]cc(Cl)cc1 + [H] | 112.7
methoxycarbonyl: COC(=O)c1ccc(C)cc1 | COC(=O)c1c[c]c(C)cc1 + [H] | 112.8
hydroxy: Cc1ccc(O)cc1 | Cc1[c]cc(O)cc1 + [H] | 112.5
carbamoyl: Cc1ccc(C(N)=O)cc1 | Cc1[c]cc(C(N)=O)cc1 + [H] | 112.6
tert-butyl: Cc1ccc(C(C)(C)C)cc1 | Cc1[c]cc(C(C)(C)C)cc1 + [H] | 112.2
benzyl: Cc1ccc(Cc2ccccc2)cc1 | Cc1[c]cc(Cc2ccccc2)cc1 + [H] | 112.3

chloromethyl: NCNC(=O)NCCl | [NH]CN + O=[C]NCCl | 96.3
hydroxymethyl: NCNC(=O)NCO | [NH]CN + O=[C]NCO | 96.8
H: NCNC(N)=O | [NH]CN + N[C]=O | 94.9
2-hydroxyethyl: NCNC(=O)NCCO | [NH]CN + O=[C]NCCO | 95.7
methylsulfonyl: CS(=O)(=O)NC(=O)NCN | CS(=O)(=O)N[C]=O + [NH]CN | 100.2
dihydroxyboryl: NCNC(=O)NB(O)O | [NH]CN + O=[C]NB(O)O | 98.6
trimethylsilyl: C[Si](C)(C)NC(=O)NCN | C[Si](C)(C)N[C]=O + [NH]CN | 95.1
carboxy: NCNC(=O)NC(=O)O | [NH]CN + O=[C]NC(=O)O | 103.4
acetoxy: CC(=O)ONC(=O)NCN | CC(=O)ON[C]=O + [NH]CN | 96.3
fluoromethyl: NCNC(=O)NCF | [NH]CN + O=[C]NCF | 95.9
carboxymethyl: NCNC(=O)NCC(=O)O | [NH]CN + O=[C]NCC(=O)O | 95.1
2-oxopropyl: CC(=O)CNC(=O)NCN | CC(=O)CN[C]=O + [NH]CN | 93.9
cyanomethyl: N#CCNC(=O)NCN | N#CCN[C]=O + [NH]CN | 97.0
4-aminophenyl: NCNC(=O)Nc1ccc(N)cc1 | [NH]CN + Nc1ccc(N[C]=O)cc1 | 94.6
difluoromethyl: NCNC(=O)NC(F)F | [NH]CN + O=[C]NC(F)F | 97.3

cyano: CCCC(=O)NCC#N | CC[CH]C(=O)NCC#N + [H] | 94.4
H: CCCC(=O)NC | CC[CH]C(=O)NC + [H] | 94.5
nitro: CCCC(=O)NC[N+](=O)[O-] | CC[CH]C(=O)NC[N+](=O)[O-] + [H] | 94.2
carbamoyl: CCCC(=O)NCC(N)=O | CC[CH]C(=O)NCC(N)=O + [H] | 94.4
carboxy: CCCC(=O)NCC(=O)O | CC[CH]C(=O)NCC(=O)O + [H] | 94.4
trifluoromethyl: CCCC(=O)NCC(F)(F)F | CC[CH]C(=O)NCC(F)(F)F + [H] | 94.5
amino: CCCC(=O)NCN | CC[CH]C(=O)NCN + [H] | 95.5
methoxy: CCCC(=O)NCOC | CC[CH]C(=O)NCOC + [H] | 94.4
4-aminophenyl: CCCC(=O)NCc1ccc(N)cc1 | CC[CH]C(=O)NCc1ccc(N)cc1 + [H] | 94.7
mercapto: CCCC(=O)NCS | CC[CH]C(=O)NCS + [H] | 94.2
methylsulfonyl: CCCC(=O)NCS(C)(=O)=O | CC[CH]C(=O)NCS(C)(=O)=O + [H] | 94.2
hydroxy: CCCC(=O)NCO | CC[CH]C(=O)NCO + [H] | 94.2
tert-butyl: CCCC(=O)NCC(C)(C)C | CC[CH]C(=O)NCC(C)(C)C + [H] | 94.7
dimethylamino: CCCC(=O)NCN(C)C | CC[CH]C(=O)NCN(C)C + [H] | 94.3
acetamido: CCCC(=O)NCNC(C)=O | CC[CH]C(=O)NCNC(C)=O + [H] | 94.5
isopropyl: CCCC(=O)NCC(C)C | CC[CH]C(=O)NCC(C)C + [H] | 94.5
cyclopropyl: CCCC(=O)NCC1CC1 | CC[CH]C(=O)NCC1CC1 + [H] | 94.8
acetyl: CCCC(=O)NCC(C)=O | CC[CH]C(=O)NCC(C)=O + [H] | 94.4
methoxycarbonyl: CCCC(=O)NCC(=O)OC | CC[CH]C(=O)NCC(=O)OC + [H] | 94.5
aminomethyl: CCCC(=O)NCCN | CC[CH]C(=O)NCCN + [H] | 95.4
bromo: CCCC(=O)NCBr | CC[CH]C(=O)NCBr + [H] | 93.5
4-(trifluoromethyl)phenyl: CCCC(=O)NCc1ccc(C(F)(F)F)cc1 | CC[CH]C(=O)NCc1ccc(C(F)(F)F)cc1 + [H] | 94.8
benzyl: CCCC(=O)NCCc1ccccc1 | CC[CH]C(=O)NCCc1ccccc1 + [H] | 94.7
acetoxy: CCCC(=O)NCOC(C)=O | CC[CH]C(=O)NCOC(C)=O + [H] | 94.2
methyl: CCCC(=O)NCC | CC[CH]C(=O)NCC + [H] | 94.5
chloro: CCCC(=O)NCCl | CC[CH]C(=O)NCCl + [H] | 94.1
methylthio: CCCC(=O)NCSC | CC[CH]C(=O)NCSC + [H] | 94.3
ethyl: CCCNC(=O)CCC | CC[CH]C(=O)NCCC + [H] | 94.7
formyl: CCCC(=O)NCC=O | CC[CH]C(=O)NCC=O + [H] | 94.4
vinyl: C=CCNC(=O)CCC | C=CCNC(=O)[CH]CC + [H] | 94.7
hydroxymethyl: CCCC(=O)NCCO | CC[CH]C(=O)NCCO + [H] | 94.4
phenyl: CCCC(=O)NCc1ccccc1 | CC[CH]C(=O)NCc1ccccc1 + [H] | 94.8
ethynyl: C#CCNC(=O)CCC | C#CCNC(=O)[CH]CC + [H] | 94.5
fluoro: CCCC(=O)NCF | CC[CH]C(=O)NCF + [H] | 95.5